Computed conformers (isolated molecules, atoms numbered as in the SMILES, hydrogens last, from a machine-learned potential, ±0.004 eV)

CS(=O)(=O)N1CC[C@@H](C(=O)O)CC1=O:

conformer,shape,energy above the lowest (eV)
1,C1-S2-N5-C6 -108°; C7-C8-C9-O10 95°; C8-C9-O11-H23 178°,0.000
2,C1-S2-N5-C6 -133°; C7-C8-C9-O10 103°; C8-C9-O11-H23 178°,0.030
3,C1-S2-N5-C6 110°; C7-C8-C9-O10 101°; C8-C9-O11-H23 178°,0.042
4,C1-S2-N5-C6 130°; C7-C8-C9-O10 -23°; C8-C9-O11-H23 178°,0.074

CS(=O)(=O)N1CC[C@@H](CN)CC1=O:

conformer,shape,energy above the lowest (eV)
1,C1-S2-N5-C6 -116°; C7-C8-C9-N10 63°; C8-C9-N10-H24 -166°,0.000
2,C1-S2-N5-C6 111°; C7-C8-C9-N10 -65°; C8-C9-N10-H24 168°,0.012
3,C1-S2-N5-C6 -132°; C7-C8-C9-N10 -179°; C8-C9-N10-H24 70°,0.022
4,C1-S2-N5-C6 -133°; C7-C8-C9-N10 -65°; C8-C9-N10-H24 61°,0.039
5,C1-S2-N5-C6 -133°; C7-C8-C9-N10 -179°; C8-C9-N10-H24 -62°,0.040

CS(=O)(=O)N1CC[C@@H](CO)CC1=O:

conformer,shape,energy above the lowest (eV)
1,C1-S2-N5-C6 -134°; C7-C8-C9-O10 59°; C8-C9-O10-H24 177°,0.000
2,C1-S2-N5-C6 -135°; C7-C8-C9-O10 177°; C8-C9-O10-H24 70°,0.033

CS(=O)(=O)N1CC[C@@H](Cl)CC1=O:

conformer,shape,energy above the lowest (eV)
1,C1-S2-N5-C6 -107°,0.000
2,C1-S2-N5-C6 -134°,0.030
3,C1-S2-N5-C6 135°,0.037
4,C1-S2-N5-C6 -132°,0.110
5,C1-S2-N5-C6 125°,0.114